Calculated positions (Å) and forces (meV/Å, ±9), distorted molecules. Atoms in the order of the SMILES, hydrogens last

## CC#CCC(=O)/N=C/CN

Energy above the relaxed shape: 957 meV

atom,x (Å),y (Å),z (Å),Fx (meV/Å),Fy (meV/Å),Fz (meV/Å)
C1,2.342,-0.654,-2.389,2382,645,744
C2,1.710,0.377,-1.584,2913,-4546,-3592
C3,1.133,1.217,-1.055,-4040,6196,4457
C4,0.412,2.287,-0.250,-456,-3009,-211
C5,-0.994,1.810,0.215,1385,418,-251
O6,-1.988,2.436,-0.013,-588,264,-170
N7,-0.959,0.689,1.027,84,-62,576
C8,-1.389,-0.396,0.573,-1197,-2220,-2032
C9,-1.428,-1.732,1.372,-2486,3741,2149
N10,-0.959,-1.666,2.766,212,2079,-180
H11,3.426,-0.754,-2.036,-1423,-100,-506
H12,2.394,-0.406,-3.445,-251,43,3
H13,1.845,-1.575,-2.230,-355,-1001,-61
H14,0.206,3.134,-0.810,-7,1595,-1101
H15,0.946,2.527,0.645,563,166,424
H16,-1.791,-0.507,-0.554,803,359,2289
H17,-2.479,-2.090,1.379,601,173,-149
H18,-0.861,-2.377,0.883,2383,-3049,-2368
H19,-1.558,-0.913,3.180,805,-946,-63
H20,-0.008,-1.204,2.750,-1330,-750,43

## CCON=O

Energy above the relaxed shape: 1739 meV

atom,x (Å),y (Å),z (Å),Fx (meV/Å),Fy (meV/Å),Fz (meV/Å)
C1,1.132,-0.191,-0.456,1115,3963,-4888
C2,-0.036,-0.550,0.163,-6863,-5416,2756
O3,-0.763,0.443,0.942,2701,287,2643
N4,-1.726,1.073,0.282,-1151,-2082,-4655
O5,-2.174,2.047,0.714,55,1527,2216
H6,1.521,-0.944,-1.028,644,-2622,-1184
H7,1.965,0.159,0.031,1427,1166,1901
H8,0.881,0.524,-1.321,500,-317,1364
H9,-0.929,-0.921,-0.598,2558,664,1579
H10,0.184,-1.527,0.927,-984,2830,-1734

## CP(C)C[C@@H](Br)P(C)C

Energy above the relaxed shape: 1595 meV

atom,x (Å),y (Å),z (Å),Fx (meV/Å),Fy (meV/Å),Fz (meV/Å)
C1,-1.585,2.125,-2.144,-1925,862,-6228
P2,-1.056,1.769,-0.625,2351,-1433,5712
C3,0.770,2.258,-0.751,-515,-5661,1747
C4,-0.963,-0.112,-0.776,1394,50,-1414
C5,-0.942,-0.977,0.445,2022,1461,1450
Br6,-1.175,-2.819,0.098,-215,-938,-485
P7,0.585,-0.576,1.542,231,457,-2249
C8,1.978,-1.408,0.579,-4169,870,-3303
C9,0.358,-1.717,2.850,1237,-3451,880
H10,-1.007,1.660,-2.979,-234,143,487
H11,-2.649,1.831,-2.337,804,240,390
H12,-1.534,3.203,-2.360,-71,-209,278
H13,1.352,1.883,0.155,-1050,534,-877
H14,0.834,3.244,-0.772,484,4328,-577
H15,1.199,1.688,-1.568,154,489,-564
H16,-0.087,-0.390,-1.458,-1103,334,655
H17,-1.870,-0.373,-1.285,-530,-65,-706
H18,-1.735,-0.684,1.087,-933,98,549
H19,2.799,-1.409,1.147,3347,177,1911
H20,1.693,-2.415,0.301,-83,-400,258
H21,2.090,-0.892,-0.434,246,-314,1539
H22,0.278,-2.855,2.530,65,2255,461
H23,1.263,-1.670,3.528,-1119,99,-508
H24,-0.537,-1.454,3.377,-389,73,593

## C=C(C)[C@@H]1O[C@H]1S

Energy above the relaxed shape: 3299 meV

atom,x (Å),y (Å),z (Å),Fx (meV/Å),Fy (meV/Å),Fz (meV/Å)
C1,1.548,-0.270,-1.091,-82,-1407,821
C2,0.392,-0.441,-0.427,11034,-12747,-1647
C3,0.198,-2.007,0.199,3129,5460,4211
C4,-0.558,0.319,-0.228,-11361,11637,2045
O5,-0.540,1.752,-0.846,1314,-1539,2401
C6,-0.460,1.544,0.695,1448,-981,-4220
S7,-1.675,2.387,1.462,950,2329,3787
H8,1.686,0.611,-1.587,426,2349,-1166
H9,2.385,-0.983,-1.179,-963,128,307
H10,0.021,-1.814,1.368,335,-680,-2428
H11,-0.614,-2.405,-0.173,-4175,-2023,-1966
H12,1.051,-2.651,0.092,459,167,-282
H13,-1.626,0.133,-0.367,373,-1189,286
H14,0.530,1.761,1.108,-262,-179,-196
H15,-2.675,1.995,0.851,-2624,-1324,-1954

## C=C[C@@H](F)S/C=C\CC

Energy above the relaxed shape: 6684 meV

atom,x (Å),y (Å),z (Å),Fx (meV/Å),Fy (meV/Å),Fz (meV/Å)
C1,-2.521,0.596,3.705,2023,-1875,-5055
C2,-2.301,0.269,2.225,1384,2915,4100
C3,-0.954,0.985,1.378,-6499,-3120,2599
F4,-0.379,1.756,2.217,2570,2507,3036
S5,0.012,-0.256,0.752,-2566,-4234,2742
C6,0.815,0.750,-0.138,7583,4668,-4385
C7,1.848,0.349,-0.939,-973,-2684,-6270
C8,1.672,-1.285,-1.774,-2465,2556,7398
C9,1.203,-1.271,-3.136,4594,-7499,2289
H10,-3.264,-0.079,4.152,151,882,66
H11,-1.720,1.120,4.337,-1425,-847,-1235
H12,-3.090,-0.193,1.617,467,-52,437
H13,-1.431,1.603,0.702,-780,883,-2156
H14,1.156,1.808,0.060,-1777,-618,667
H15,2.338,0.928,-1.872,-863,-285,3037
H16,2.652,-1.653,-1.515,-46,-853,-532
H17,0.800,-1.696,-1.043,2369,179,-1568
H18,0.404,-0.867,-3.396,-7646,3269,-1208
H19,1.165,-2.445,-3.346,278,2602,-635
H20,1.887,-0.723,-3.586,3623,1607,-3326

## O=C(O)[SiH2]OCOc1ccccc1

Energy above the relaxed shape: 454 meV

atom,x (Å),y (Å),z (Å),Fx (meV/Å),Fy (meV/Å),Fz (meV/Å)
O1,3.298,-1.554,1.314,238,-2747,10204
C2,3.261,-1.247,0.246,-495,2899,-9064
O3,3.849,-1.974,-0.730,304,-303,-854
Si4,2.390,0.332,-0.389,20,28,-304
O5,1.646,1.047,0.880,-32,-8,92
C6,0.774,0.341,1.731,44,2,-67
O7,-0.021,-0.572,1.024,17,-10,30
C8,-1.078,-0.071,0.302,-4,41,-16
C9,-1.947,-1.024,-0.222,10,-34,25
C10,-3.045,-0.619,-0.963,-13,10,-20
C11,-3.284,0.735,-1.187,-8,-1,2
C12,-2.408,1.676,-0.667,26,-3,21
C13,-1.294,1.284,0.075,-34,-29,-9
H14,4.260,-2.740,-0.302,-5,24,-42
H15,3.408,1.277,-0.861,-12,50,-2
H16,1.471,-0.049,-1.470,-32,44,-16
H17,1.350,-0.261,2.428,-22,4,15
H18,0.158,1.075,2.247,-14,8,20
H19,-1.748,-2.069,-0.030,-3,17,-7
H20,-3.719,-1.362,-1.364,0,-3,1
H21,-4.141,1.049,-1.763,-5,2,-7
H22,-2.577,2.729,-0.841,1,-5,-4
H23,-0.606,2.027,0.447,18,15,2

## OB(O)[C@@H]1C=COC1

Energy above the relaxed shape: 1563 meV

atom,x (Å),y (Å),z (Å),Fx (meV/Å),Fy (meV/Å),Fz (meV/Å)
O1,-0.153,-1.326,1.851,3443,-22,-390
B2,-0.879,-0.420,1.273,4763,2546,-4439
O3,-2.130,-0.414,1.360,-5632,-688,1711
C4,-0.147,0.510,0.079,-1052,-859,713
C5,-0.364,-0.051,-1.302,601,-174,-2556
C6,0.790,0.033,-2.044,-1605,1482,7940
O7,1.861,0.501,-1.220,-932,-258,-2094
C8,1.338,0.516,0.063,2535,1846,4156
H9,-0.619,-1.786,2.473,-1695,-2120,2447
H10,-2.652,0.215,0.908,-395,812,-598
H11,-0.527,1.519,0.132,-417,507,-130
H12,-1.299,-0.355,-1.787,322,164,510
H13,1.099,-0.134,-2.945,1164,-1138,-5200
H14,1.826,1.458,0.691,-1238,-2169,-1702
H15,1.685,-0.367,0.624,137,71,-368

## CN(C)[C@@H]1C(=O)N[C@H]1[C@@H]1CO1

Energy above the relaxed shape: 307 meV

atom,x (Å),y (Å),z (Å),Fx (meV/Å),Fy (meV/Å),Fz (meV/Å)
C1,-1.348,-0.454,1.563,-723,561,-536
N2,-0.589,0.747,1.232,-315,20,111
C3,-0.114,1.437,2.421,-1162,-1996,512
C4,0.516,0.397,0.407,-369,100,-1412
C5,1.264,1.595,-0.225,376,362,-1224
O6,1.872,2.584,0.113,-454,-709,253
N7,0.970,1.135,-1.508,427,190,1103
C8,0.121,0.045,-1.104,-721,-682,992
C9,0.511,-1.335,-1.576,173,-201,-253
C10,-0.205,-1.958,-2.705,942,-445,2355
O11,-0.432,-2.396,-1.290,619,1038,-1258
H12,-1.720,-0.933,0.650,250,52,157
H13,-0.807,-1.179,2.147,631,-430,284
H14,-2.217,-0.169,2.139,-211,154,173
H15,0.486,0.768,3.023,557,-334,347
H16,0.442,2.267,2.178,1154,1836,-637
H17,-0.943,1.706,3.047,-551,291,112
H18,1.165,-0.365,0.836,367,-180,181
H19,1.091,1.594,-2.384,8,200,-437
H20,-0.964,0.196,-1.286,571,39,154
H21,1.579,-1.590,-1.430,-673,34,-18
H22,-1.014,-1.441,-3.124,-1005,492,-547
H23,0.319,-2.683,-3.282,110,-392,-412